# Bonds broken and formed (calculated, gas phase, 298.15 K, bond dissociation enthalpies in kJ/mol, machine-learned potential, ±2 kJ/mol)

CC(C)(C)C1CC(=O)N(CN)C1 + O (water) → NO (hydroxylamine) + CN1CC(C(C)(C)C)CC1=O; broken N-C in CC(C)(C)C1CC(=O)N(CN)C1 339.8, O-H in O (water) 496.4; formed N-O in NO (hydroxylamine) 265.9, C-H in CN1CC(C(C)(C)C)CC1=O 389.1; ΔH 836.2 - 655.0 = 181.2 kJ/mol